# Deprotonation enthalpy by substituent (computed, isolated molecules, 298.15 K, machine-learned potential, ±0.03 eV)

| substituent | molecule | product | deprotonation enthalpy (eV) |
| --- | --- | --- | --- |
| methylsulfonyl | CS(=O)(=O)CC(=O)Cc1ccc(N)cc1 | CS(=O)(=O)CC(=O)[CH-]c1ccc(N)cc1 | 14.718 |
| 4-pyridyl | Nc1ccc(CC(=O)Cc2ccncc2)cc1 | Nc1ccc([CH-]C(=O)Cc2ccncc2)cc1 | 15.040 |
| carbamoyl | NC(=O)CC(=O)Cc1ccc(N)cc1 | NC(=O)CC(=O)[CH-]c1ccc(N)cc1 | 15.043 |
| 4-fluorophenyl | Nc1ccc(CC(=O)Cc2ccc(F)cc2)cc1 | Nc1ccc([CH-]C(=O)Cc2ccc(F)cc2)cc1 | 15.111 |
| 2-thienyl | Nc1ccc(CC(=O)Cc2cccs2)cc1 | Nc1ccc([CH-]C(=O)Cc2cccs2)cc1 | 15.134 |
| phenyl | Nc1ccc(CC(=O)Cc2ccccc2)cc1 | Nc1ccc([CH-]C(=O)Cc2ccccc2)cc1 | 15.202 |
| H | CC(=O)Cc1ccc(N)cc1 | CC(=O)[CH-]c1ccc(N)cc1 | 15.343 |